# Bond strengths, computed (gas phase, 298.15 K, some bonds left out, from a machine-learned potential, ±0.4 kcal/mol)

## CC(=O)OO

| bond | radicals formed | bond dissociation enthalpy (kcal/mol) |
| --- | --- | --- |
| C-O | C[C]=O + [O]O | 82.7 |
| O-O | CC([O])=O + [OH] | 45.8 |
| C-H | [CH2]C(=O)OO + [H] | 99.0 |
| O-H | CC(=O)O[O] + [H] | 96.5 |

## FCC1NC1C(F)(F)F

| bond | radicals formed | bond dissociation enthalpy (kcal/mol) |
| --- | --- | --- |
| C-F | [F] + [CH2]C1NC1C(F)(F)F | 109.3 |
| C-C | [CH2]F + FC(F)(F)C1[CH]N1 | 98.3 |
| C-C | FCC1[CH]N1 + F[C](F)F | 104.0 |
| C-F | FCC1NC1[C](F)F + [F] | 126.0 |
| C-H | F[CH]C1NC1C(F)(F)F + [H] | 97.8 |
| C-H | FC[C]1NC1C(F)(F)F + [H] | 104.4 |
| N-H | FCC1[N]C1C(F)(F)F + [H] | 97.8 |
| C-H | FCC1N[C]1C(F)(F)F + [H] | 105.7 |